## Conformers of N#CNc1nnc(F)n1C(=O)CN, calculated (isolated molecules, atoms numbered as in the SMILES, hydrogens last, ±0.4 kJ/mol)

conformer: shape | energy above the lowest (kJ/mol)
- 1: C2-N3-C4-N5 0°; C7-N9-C10-O11 179°; N9-C10-C12-N13 180°; C10-C12-N13-H17 -57°; hydrogen bond N3-H···O11 1.96 Å | 0.0
- 2: C2-N3-C4-N5 0°; C7-N9-C10-O11 177°; N9-C10-C12-N13 -169°; C10-C12-N13-H17 -164°; hydrogen bond N3-H···O11 1.97 Å | 5.3
- 3: C2-N3-C4-N5 0°; C7-N9-C10-O11 174°; N9-C10-C12-N13 -61°; C10-C12-N13-H17 -90°; hydrogen bond N3-H···O11 1.98 Å | 6.2
- 4: C2-N3-C4-N5 0°; C7-N9-C10-O11 177°; N9-C10-C12-N13 -72°; C10-C12-N13-H17 -54°; hydrogen bond N3-H···O11 1.95 Å | 7.1